## Conformers, calculated (gas phase, atoms numbered as in the SMILES, hydrogens last, machine-learned potential, ±0.1 kcal/mol)

### C=C[C@H]1CCC[C@H]2O[C@@H](SCOB(O)c3cnsn3)[C@H]2CN1

conformer: shape | energy above the lowest (kcal/mol)
1: C1-C2-C3-C4 120°; O8-C9-S10-C11 -52°; C9-S10-C11-O12 -70°; S10-C11-O12-B13 101°; C11-O12-B13-O14 -8°; hydrogen bond O14-H···O8 1.87 Å | 0.00
2: C1-C2-C3-C4 -4°; O8-C9-S10-C11 -75°; C9-S10-C11-O12 -104°; S10-C11-O12-B13 88°; C11-O12-B13-O14 1° | 0.67
3: C1-C2-C3-C4 120°; O8-C9-S10-C11 -54°; C9-S10-C11-O12 -68°; S10-C11-O12-B13 102°; C11-O12-B13-O14 -11°; hydrogen bond O14-H···O8 1.81 Å | 4.02
4: C1-C2-C3-C4 -112°; O8-C9-S10-C11 -85°; C9-S10-C11-O12 57°; S10-C11-O12-B13 154°; C11-O12-B13-O14 1° | 6.62
5: C1-C2-C3-C4 -115°; O8-C9-S10-C11 -83°; C9-S10-C11-O12 -153°; S10-C11-O12-B13 125°; C11-O12-B13-O14 -166° | 8.32

### C=C[C@H]1CCCC[C@H](C(F)(F)B(O)O)C1

1: C1-C2-C3-C4 123°; C7-C8-C9-F10 59°; C8-C9-B12-O13 -52°; C9-B12-O13-H29 -178°; C9-B12-O14-H30 0° | 0.00
2: C1-C2-C3-C4 -9°; C7-C8-C9-F10 -177°; C8-C9-B12-O13 -51°; C9-B12-O13-H29 -178°; C9-B12-O14-H30 0° | 1.55
3: C1-C2-C3-C4 121°; C7-C8-C9-F10 59°; C8-C9-B12-O13 -75°; C9-B12-O13-H29 -7°; C9-B12-O14-H30 4° | 1.82
4: C1-C2-C3-C4 -11°; C7-C8-C9-F10 59°; C8-C9-B12-O13 -108°; C9-B12-O13-H29 -4°; C9-B12-O14-H30 4° | 2.94
5: C1-C2-C3-C4 117°; C7-C8-C9-F10 57°; C8-C9-B12-O13 -103°; C9-B12-O13-H29 -5°; C9-B12-O14-H30 178° | 3.44

### C=C[C@H]1CCCC[C@@H](C(F)(F)B(O)O)C1

1: C1-C2-C3-C4 115°; C7-C8-C9-F10 -174°; C8-C9-B12-O13 129°; C9-B12-O13-H29 0°; C9-B12-O14-H30 -178° | 0.00
2: C1-C2-C3-C4 119°; C7-C8-C9-F10 178°; C8-C9-B12-O13 -125°; C9-B12-O13-H29 -1°; C9-B12-O14-H30 178° | 1.34
3: C1-C2-C3-C4 122°; C7-C8-C9-F10 -177°; C8-C9-B12-O13 107°; C9-B12-O13-H29 4°; C9-B12-O14-H30 -6° | 2.16
4: C1-C2-C3-C4 118°; C7-C8-C9-F10 -177°; C8-C9-B12-O13 -92°; C9-B12-O13-H29 -6°; C9-B12-O14-H30 6° | 2.34
5: C1-C2-C3-C4 120°; C7-C8-C9-F10 -67°; C8-C9-B12-O13 -102°; C9-B12-O13-H29 179°; C9-B12-O14-H30 180° | 7.07